Calculated conformers (isolated molecules, atoms numbered as in the SMILES, hydrogens last, from a machine-learned potential, ±0.4 kJ/mol):

**CC(C)(C)c1ccccc1CC(F)(F)F**

conformer,shape,energy above the lowest (kJ/mol)
1,C1-C2-C5-C6 122°; C9-C10-C11-C12 -71°; C10-C11-C12-F13 67°,0.0
2,C1-C2-C5-C6 172°; C9-C10-C11-C12 86°; C10-C11-C12-F13 178°,6.7

**c1ccc(Oc2cccc(C3CC3)c2)cc1**

conformer,shape,energy above the lowest (kJ/mol)
1,C3-C4-O5-C6 -36°; C4-O5-C6-C7 138°; C9-C10-C11-C12 -145°,0.0
2,C3-C4-O5-C6 38°; C4-O5-C6-C7 43°; C9-C10-C11-C12 36°,1.2
3,C3-C4-O5-C6 40°; C4-O5-C6-C7 -143°; C9-C10-C11-C12 -52°,5.1
4,C3-C4-O5-C6 124°; C4-O5-C6-C7 153°; C9-C10-C11-C12 -53°,5.4
5,C3-C4-O5-C6 155°; C4-O5-C6-C7 -54°; C9-C10-C11-C12 -58°,5.5